Bond lengths and angles (calculated, gas phase, atoms numbered as in the SMILES, hydrogens last)

C#Cc1cc(=O)cco1:

bond,length (Å)
C1#C2,1.205
C2-C3,1.425
C3:C4,1.348
C4:C5,1.461
C5=O6,1.222
C5:C7,1.460
C7:C8,1.340
C8:O9,1.354
O9:C3,1.360

angle,value (degrees)
C1-C2-C3,178.7
C2-C3-C4,124.1
C2-C3-O9,112.7
C4-C3-O9,123.3
C3-C4-C5,121.2
C4-C5-O6,123.1
C4-C5-C7,113.1
O6-C5-C7,123.7
C5-C7-C8,120.7
C7-C8-O9,124.4
C8-O9-C3,117.4

C=Cc1cc(=O)cco1:

bond,length (Å)
C1=C2,1.335
C2-C3,1.456
C3:C4,1.350
C4:C5,1.458
C5=O6,1.223
C5:C7,1.461
C7:C8,1.340
C8:O9,1.353
O9:C3,1.359

angle,value (degrees)
C1-C2-C3,124.3
C2-C3-C4,124.0
C2-C3-O9,113.7
C4-C3-O9,122.3
C3-C4-C5,121.8
C4-C5-O6,123.4
C4-C5-C7,113.1
O6-C5-C7,123.5
C5-C7-C8,120.4
C7-C8-O9,124.3
C8-O9-C3,118.1

CC(=O)Cc1cc(=O)cco1:

bond,length (Å)
C1-C2,1.505
C2=O3,1.208
C2-C4,1.528
C4-C5,1.490
C5:C6,1.345
C6:C7,1.461
C7=O8,1.222
C7:C9,1.462
C9:C10,1.340
C10:O11,1.355
O11:C5,1.361

angle,value (degrees)
C1-C2-O3,122.6
C1-C2-C4,117.1
O3-C2-C4,120.2
C2-C4-C5,113.3
C4-C5-C6,126.5
C4-C5-O11,110.9
C6-C5-O11,122.6
C5-C6-C7,121.6
C6-C7-O8,123.3
C6-C7-C9,113.2
O8-C7-C9,123.5
C7-C9-C10,120.6
C9-C10-O11,124.0
C10-O11-C5,118.1

CC(C)(C)c1cc(=O)cco1:

bond,length (Å)
C1-C2,1.524
C2-C3,1.533
C2-C4,1.533
C2-C5,1.508
C5:C6,1.347
C6:C7,1.460
C7=O8,1.223
C7:C9,1.460
C9:C10,1.339
C10:O11,1.352
O11:C5,1.364

angle,value (degrees)
C1-C2-C3,109.3
C1-C2-C4,109.3
C1-C2-C5,110.9
C3-C2-C4,109.6
C3-C2-C5,108.8
C4-C2-C5,108.8
C2-C5-C6,127.4
C2-C5-O11,111.0
C6-C5-O11,121.6
C5-C6-C7,122.0
C6-C7-O8,123.2
C6-C7-C9,113.4
O8-C7-C9,123.4
C7-C9-C10,120.2